## Effects of one substituent (computed, gas phase, 298.15 K, from a machine-learned potential, ±0.5 kcal/mol)

### Bond dissociation enthalpy

{"substituent": "bromo", "molecule": "CCC(C)(C)Br", "product": "[CH2]C(C)(Br)CC + [H]", "bond_dissociation_enthalpy_kcal_per_mol": 99.8}
{"substituent": "methylsulfonyl", "molecule": "CCC(C)(C)S(C)(=O)=O", "product": "[CH2]C(C)(CC)S(C)(=O)=O + [H]", "bond_dissociation_enthalpy_kcal_per_mol": 100.5}
{"substituent": "mercapto", "molecule": "CCC(C)(C)S", "product": "[CH2]C(C)(S)CC + [H]", "bond_dissociation_enthalpy_kcal_per_mol": 100.6}
{"substituent": "tert-butyl", "molecule": "CCC(C)(C)C(C)(C)C", "product": "[CH2]C(C)(CC)C(C)(C)C + [H]", "bond_dissociation_enthalpy_kcal_per_mol": 100.8}
{"substituent": "methylthio", "molecule": "CCC(C)(C)SC", "product": "[CH2]C(C)(CC)SC + [H]", "bond_dissociation_enthalpy_kcal_per_mol": 101.1}
{"substituent": "dimethylamino", "molecule": "CCC(C)(C)N(C)C", "product": "[CH2]C(C)(CC)N(C)C + [H]", "bond_dissociation_enthalpy_kcal_per_mol": 101.2}
{"substituent": "acetyl", "molecule": "CCC(C)(C)C(C)=O", "product": "[CH2]C(C)(CC)C(C)=O + [H]", "bond_dissociation_enthalpy_kcal_per_mol": 101.3}
{"substituent": "amino", "molecule": "CCC(C)(C)N", "product": "[CH2]C(C)(N)CC + [H]", "bond_dissociation_enthalpy_kcal_per_mol": 101.4}
{"substituent": "formyl", "molecule": "CCC(C)(C)C=O", "product": "[CH2]C(C)(C=O)CC + [H]", "bond_dissociation_enthalpy_kcal_per_mol": 101.5}
{"substituent": "cyclopropyl", "molecule": "CCC(C)(C)C1CC1", "product": "[CH2]C(C)(CC)C1CC1 + [H]", "bond_dissociation_enthalpy_kcal_per_mol": 101.5}
{"substituent": "isopropyl", "molecule": "CCC(C)(C)C(C)C", "product": "[CH2]C(C)(CC)C(C)C + [H]", "bond_dissociation_enthalpy_kcal_per_mol": 101.5}
{"substituent": "hydroxymethyl", "molecule": "CCC(C)(C)CO", "product": "[CH2]C(C)(CC)CO + [H]", "bond_dissociation_enthalpy_kcal_per_mol": 101.6}
{"substituent": "chloro", "molecule": "CCC(C)(C)Cl", "product": "[CH2]C(C)(Cl)CC + [H]", "bond_dissociation_enthalpy_kcal_per_mol": 101.7}
{"substituent": "aminomethyl", "molecule": "CCC(C)(C)CN", "product": "[CH2]C(C)(CC)CN + [H]", "bond_dissociation_enthalpy_kcal_per_mol": 101.7}
{"substituent": "H", "molecule": "CCC(C)C", "product": "[CH2]C(C)CC + [H]", "bond_dissociation_enthalpy_kcal_per_mol": 101.7}
{"substituent": "carbamoyl", "molecule": "CCC(C)(C)C(N)=O", "product": "[CH2]C(C)(CC)C(N)=O + [H]", "bond_dissociation_enthalpy_kcal_per_mol": 101.7}
{"substituent": "benzyl", "molecule": "CCC(C)(C)Cc1ccccc1", "product": "[CH2]C(C)(CC)Cc1ccccc1 + [H]", "bond_dissociation_enthalpy_kcal_per_mol": 101.8}
{"substituent": "ethyl", "molecule": "CCC(C)(C)CC", "product": "[CH2]C(C)(CC)CC + [H]", "bond_dissociation_enthalpy_kcal_per_mol": 101.9}
{"substituent": "methoxy", "molecule": "CCC(C)(C)OC", "product": "[CH2]C(C)(CC)OC + [H]", "bond_dissociation_enthalpy_kcal_per_mol": 102.0}
{"substituent": "hydroxy", "molecule": "CCC(C)(C)O", "product": "[CH2]C(C)(O)CC + [H]", "bond_dissociation_enthalpy_kcal_per_mol": 102.1}
{"substituent": "carboxy", "molecule": "CCC(C)(C)C(=O)O", "product": "[CH2]C(C)(CC)C(=O)O + [H]", "bond_dissociation_enthalpy_kcal_per_mol": 102.3}
{"substituent": "methoxycarbonyl", "molecule": "CCC(C)(C)C(=O)OC", "product": "[CH2]C(C)(CC)C(=O)OC + [H]", "bond_dissociation_enthalpy_kcal_per_mol": 102.4}
{"substituent": "phenyl", "molecule": "CCC(C)(C)c1ccccc1", "product": "[CH2]C(C)(CC)c1ccccc1 + [H]", "bond_dissociation_enthalpy_kcal_per_mol": 102.4}
{"substituent": "methyl", "molecule": "CCC(C)(C)C", "product": "[CH2]C(C)(C)CC + [H]", "bond_dissociation_enthalpy_kcal_per_mol": 102.5}
{"substituent": "trifluoromethyl", "molecule": "CCC(C)(C)C(F)(F)F", "product": "[CH2]C(C)(CC)C(F)(F)F + [H]", "bond_dissociation_enthalpy_kcal_per_mol": 102.6}
{"substituent": "vinyl", "molecule": "C=CC(C)(C)CC", "product": "[CH2]C(C)(C=C)CC + [H]", "bond_dissociation_enthalpy_kcal_per_mol": 102.6}
{"substituent": "acetoxy", "molecule": "CCC(C)(C)OC(C)=O", "product": "[CH2]C(C)(CC)OC(C)=O + [H]", "bond_dissociation_enthalpy_kcal_per_mol": 102.6}
{"substituent": "ethynyl", "molecule": "C#CC(C)(C)CC", "product": "C#CC([CH2])(C)CC + [H]", "bond_dissociation_enthalpy_kcal_per_mol": 102.8}
{"substituent": "acetamido", "molecule": "CCC(C)(C)NC(C)=O", "product": "[CH2]C(C)(CC)NC(C)=O + [H]", "bond_dissociation_enthalpy_kcal_per_mol": 102.8}
{"substituent": "nitro", "molecule": "CCC(C)(C)[N+](=O)[O-]", "product": "[CH2]C(C)(CC)[N+](=O)[O-] + [H]", "bond_dissociation_enthalpy_kcal_per_mol": 102.9}
{"substituent": "cyano", "molecule": "CCC(C)(C)C#N", "product": "[CH2]C(C)(C#N)CC + [H]", "bond_dissociation_enthalpy_kcal_per_mol": 103.1}
{"substituent": "fluoro", "molecule": "CCC(C)(C)F", "product": "[CH2]C(C)(F)CC + [H]", "bond_dissociation_enthalpy_kcal_per_mol": 103.4}

{"substituent": "bromo", "molecule": "N#CC1CCN(Br)CC1", "product": "N#CC1[CH]CN(Br)CC1 + [H]", "bond_dissociation_enthalpy_kcal_per_mol": 101.0}
{"substituent": "vinyl", "molecule": "C=CN1CCC(C#N)CC1", "product": "C=CN1C[CH]C(C#N)CC1 + [H]", "bond_dissociation_enthalpy_kcal_per_mol": 101.5}
{"substituent": "methylsulfonyl", "molecule": "CS(=O)(=O)N1CCC(C#N)CC1", "product": "CS(=O)(=O)N1C[CH]C(C#N)CC1 + [H]", "bond_dissociation_enthalpy_kcal_per_mol": 101.5}
{"substituent": "methylthio", "molecule": "CSN1CCC(C#N)CC1", "product": "CSN1C[CH]C(C#N)CC1 + [H]", "bond_dissociation_enthalpy_kcal_per_mol": 101.5}
{"substituent": "hydroxy", "molecule": "N#CC1CCN(O)CC1", "product": "N#CC1[CH]CN(O)CC1 + [H]", "bond_dissociation_enthalpy_kcal_per_mol": 101.6}
{"substituent": "methoxy", "molecule": "CON1CCC(C#N)CC1", "product": "CON1C[CH]C(C#N)CC1 + [H]", "bond_dissociation_enthalpy_kcal_per_mol": 101.6}
{"substituent": "amino", "molecule": "N#CC1CCN(N)CC1", "product": "N#CC1[CH]CN(N)CC1 + [H]", "bond_dissociation_enthalpy_kcal_per_mol": 101.6}
{"substituent": "methoxycarbonyl", "molecule": "COC(=O)N1CCC(C#N)CC1", "product": "COC(=O)N1C[CH]C(C#N)CC1 + [H]", "bond_dissociation_enthalpy_kcal_per_mol": 101.6}
{"substituent": "benzyl", "molecule": "N#CC1CCN(Cc2ccccc2)CC1", "product": "N#CC1[CH]CN(Cc2ccccc2)CC1 + [H]", "bond_dissociation_enthalpy_kcal_per_mol": 101.7}
{"substituent": "acetamido", "molecule": "CC(=O)NN1CCC(C#N)CC1", "product": "CC(=O)NN1C[CH]C(C#N)CC1 + [H]", "bond_dissociation_enthalpy_kcal_per_mol": 101.7}
{"substituent": "H", "molecule": "N#CC1CCNCC1", "product": "N#CC1[CH]CNCC1 + [H]", "bond_dissociation_enthalpy_kcal_per_mol": 101.7}
{"substituent": "dimethylamino", "molecule": "CN(C)N1CCC(C#N)CC1", "product": "CN(C)N1C[CH]C(C#N)CC1 + [H]", "bond_dissociation_enthalpy_kcal_per_mol": 101.8}
{"substituent": "ethyl", "molecule": "CCN1CCC(C#N)CC1", "product": "CCN1C[CH]C(C#N)CC1 + [H]", "bond_dissociation_enthalpy_kcal_per_mol": 101.8}
{"substituent": "tert-butyl", "molecule": "CC(C)(C)N1CCC(C#N)CC1", "product": "CC(C)(C)N1C[CH]C(C#N)CC1 + [H]", "bond_dissociation_enthalpy_kcal_per_mol": 101.8}
{"substituent": "cyclopropyl", "molecule": "N#CC1CCN(C2CC2)CC1", "product": "N#CC1[CH]CN(C2CC2)CC1 + [H]", "bond_dissociation_enthalpy_kcal_per_mol": 101.8}
{"substituent": "methyl", "molecule": "CN1CCC(C#N)CC1", "product": "CN1C[CH]C(C#N)CC1 + [H]", "bond_dissociation_enthalpy_kcal_per_mol": 101.8}
{"substituent": "hydroxymethyl", "molecule": "N#CC1CCN(CO)CC1", "product": "N#CC1[CH]CN(CO)CC1 + [H]", "bond_dissociation_enthalpy_kcal_per_mol": 101.8}
{"substituent": "aminomethyl", "molecule": "N#CC1CCN(CN)CC1", "product": "N#CC1[CH]CN(CN)CC1 + [H]", "bond_dissociation_enthalpy_kcal_per_mol": 101.9}
{"substituent": "fluoro", "molecule": "N#CC1CCN(F)CC1", "product": "N#CC1[CH]CN(F)CC1 + [H]", "bond_dissociation_enthalpy_kcal_per_mol": 101.9}
{"substituent": "mercapto", "molecule": "N#CC1CCN(S)CC1", "product": "N#CC1[CH]CN(S)CC1 + [H]", "bond_dissociation_enthalpy_kcal_per_mol": 101.9}
{"substituent": "chloro", "molecule": "N#CC1CCN(Cl)CC1", "product": "N#CC1[CH]CN(Cl)CC1 + [H]", "bond_dissociation_enthalpy_kcal_per_mol": 101.9}
{"substituent": "acetyl", "molecule": "CC(=O)N1CCC(C#N)CC1", "product": "CC(=O)N1C[CH]C(C#N)CC1 + [H]", "bond_dissociation_enthalpy_kcal_per_mol": 101.9}
{"substituent": "phenyl", "molecule": "N#CC1CCN(c2ccccc2)CC1", "product": "N#CC1[CH]CN(c2ccccc2)CC1 + [H]", "bond_dissociation_enthalpy_kcal_per_mol": 102.0}
{"substituent": "acetoxy", "molecule": "CC(=O)ON1CCC(C#N)CC1", "product": "CC(=O)ON1C[CH]C(C#N)CC1 + [H]", "bond_dissociation_enthalpy_kcal_per_mol": 102.0}
{"substituent": "isopropyl", "molecule": "CC(C)N1CCC(C#N)CC1", "product": "CC(C)N1C[CH]C(C#N)CC1 + [H]", "bond_dissociation_enthalpy_kcal_per_mol": 102.0}
{"substituent": "ethynyl", "molecule": "C#CN1CCC(C#N)CC1", "product": "C#CN1C[CH]C(C#N)CC1 + [H]", "bond_dissociation_enthalpy_kcal_per_mol": 102.1}
{"substituent": "carboxy", "molecule": "N#CC1CCN(C(=O)O)CC1", "product": "N#CC1[CH]CN(C(=O)O)CC1 + [H]", "bond_dissociation_enthalpy_kcal_per_mol": 102.1}
{"substituent": "formyl", "molecule": "N#CC1CCN(C=O)CC1", "product": "N#CC1[CH]CN(C=O)CC1 + [H]", "bond_dissociation_enthalpy_kcal_per_mol": 102.1}
{"substituent": "nitro", "molecule": "N#CC1CCN([N+](=O)[O-])CC1", "product": "N#CC1[CH]CN([N+](=O)[O-])CC1 + [H]", "bond_dissociation_enthalpy_kcal_per_mol": 102.2}
{"substituent": "cyano", "molecule": "N#CC1CCN(C#N)CC1", "product": "N#CC1[CH]CN(C#N)CC1 + [H]", "bond_dissociation_enthalpy_kcal_per_mol": 102.2}
{"substituent": "carbamoyl", "molecule": "N#CC1CCN(C(N)=O)CC1", "product": "N#CC1[CH]CN(C(N)=O)CC1 + [H]", "bond_dissociation_enthalpy_kcal_per_mol": 102.2}
{"substituent": "trifluoromethyl", "molecule": "N#CC1CCN(C(F)(F)F)CC1", "product": "N#CC1[CH]CN(C(F)(F)F)CC1 + [H]", "bond_dissociation_enthalpy_kcal_per_mol": 102.2}

### Hydrolysis of the C(=O)-N bond with O

{"substituent": "fluoro", "molecule": "NC(N)C(=O)NCF", "product": "NC(N)C(=O)O + NCF", "reaction_enthalpy_kcal_per_mol": 3.8}
{"substituent": "chloro", "molecule": "NC(N)C(=O)NCCl", "product": "NC(N)C(=O)O + NCCl", "reaction_enthalpy_kcal_per_mol": 4.5}
{"substituent": "bromo", "molecule": "NC(N)C(=O)NCBr", "product": "NC(N)C(=O)O + NCBr", "reaction_enthalpy_kcal_per_mol": 4.6}
{"substituent": "cyano", "molecule": "N#CCNC(=O)C(N)N", "product": "N#CCN + NC(N)C(=O)O", "reaction_enthalpy_kcal_per_mol": 6.4}
{"substituent": "trifluoromethyl", "molecule": "NC(N)C(=O)NCC(F)(F)F", "product": "NC(N)C(=O)O + NCC(F)(F)F", "reaction_enthalpy_kcal_per_mol": 6.6}
{"substituent": "nitro", "molecule": "NC(N)C(=O)NC[N+](=O)[O-]", "product": "NC(N)C(=O)O + NC[N+](=O)[O-]", "reaction_enthalpy_kcal_per_mol": 6.8}
{"substituent": "acetoxy", "molecule": "CC(=O)OCNC(=O)C(N)N", "product": "CC(=O)OCN + NC(N)C(=O)O", "reaction_enthalpy_kcal_per_mol": 7.0}
{"substituent": "methoxy", "molecule": "COCNC(=O)C(N)N", "product": "COCN + NC(N)C(=O)O", "reaction_enthalpy_kcal_per_mol": 7.1}
{"substituent": "ethynyl", "molecule": "C#CCNC(=O)C(N)N", "product": "C#CCN + NC(N)C(=O)O", "reaction_enthalpy_kcal_per_mol": 7.3}
{"substituent": "carboxy", "molecule": "NC(N)C(=O)NCC(=O)O", "product": "NC(N)C(=O)O + NCC(=O)O", "reaction_enthalpy_kcal_per_mol": 7.6}
{"substituent": "hydroxymethyl", "molecule": "NC(N)C(=O)NCCO", "product": "NC(N)C(=O)O + NCCO", "reaction_enthalpy_kcal_per_mol": 7.7}
{"substituent": "methoxycarbonyl", "molecule": "COC(=O)CNC(=O)C(N)N", "product": "COC(=O)CN + NC(N)C(=O)O", "reaction_enthalpy_kcal_per_mol": 8.1}
{"substituent": "mercapto", "molecule": "NC(N)C(=O)NCS", "product": "NC(N)C(=O)O + NCS", "reaction_enthalpy_kcal_per_mol": 8.2}
{"substituent": "aminomethyl", "molecule": "NCCNC(=O)C(N)N", "product": "NC(N)C(=O)O + NCCN", "reaction_enthalpy_kcal_per_mol": 8.2}
{"substituent": "hydroxy", "molecule": "NC(N)C(=O)NCO", "product": "NC(N)C(=O)O + NCO", "reaction_enthalpy_kcal_per_mol": 8.4}
{"substituent": "methylthio", "molecule": "CSCNC(=O)C(N)N", "product": "CSCN + NC(N)C(=O)O", "reaction_enthalpy_kcal_per_mol": 8.4}
{"substituent": "methylsulfonyl", "molecule": "CS(=O)(=O)CNC(=O)C(N)N", "product": "CS(=O)(=O)CN + NC(N)C(=O)O", "reaction_enthalpy_kcal_per_mol": 8.4}
{"substituent": "formyl", "molecule": "NC(N)C(=O)NCC=O", "product": "NC(N)C(=O)O + NCC=O", "reaction_enthalpy_kcal_per_mol": 8.5}
{"substituent": "vinyl", "molecule": "C=CCNC(=O)C(N)N", "product": "C=CCN + NC(N)C(=O)O", "reaction_enthalpy_kcal_per_mol": 8.7}
{"substituent": "acetyl", "molecule": "CC(=O)CNC(=O)C(N)N", "product": "CC(=O)CN + NC(N)C(=O)O", "reaction_enthalpy_kcal_per_mol": 9.0}
{"substituent": "fluoromethyl", "molecule": "NC(N)C(=O)NCCF", "product": "NC(N)C(=O)O + NCCF", "reaction_enthalpy_kcal_per_mol": 9.1}
{"substituent": "dimethylamino", "molecule": "CN(C)CNC(=O)C(N)N", "product": "CN(C)CN + NC(N)C(=O)O", "reaction_enthalpy_kcal_per_mol": 9.1}
{"substituent": "amino", "molecule": "NCNC(=O)C(N)N", "product": "NC(N)C(=O)O + NCN", "reaction_enthalpy_kcal_per_mol": 9.3}
{"substituent": "H", "molecule": "CNC(=O)C(N)N", "product": "CN + NC(N)C(=O)O", "reaction_enthalpy_kcal_per_mol": 9.3}
{"substituent": "cyclopropyl", "molecule": "NC(N)C(=O)NCC1CC1", "product": "NC(N)C(=O)O + NCC1CC1", "reaction_enthalpy_kcal_per_mol": 9.4}
{"substituent": "methyl", "molecule": "CCNC(=O)C(N)N", "product": "CCN + NC(N)C(=O)O", "reaction_enthalpy_kcal_per_mol": 9.5}
{"substituent": "phenyl", "molecule": "NC(N)C(=O)NCc1ccccc1", "product": "NC(N)C(=O)O + NCc1ccccc1", "reaction_enthalpy_kcal_per_mol": 9.5}
{"substituent": "ethyl", "molecule": "CCCNC(=O)C(N)N", "product": "CCCN + NC(N)C(=O)O", "reaction_enthalpy_kcal_per_mol": 9.7}
{"substituent": "isopropyl", "molecule": "CC(C)CNC(=O)C(N)N", "product": "CC(C)CN + NC(N)C(=O)O", "reaction_enthalpy_kcal_per_mol": 10.0}
{"substituent": "tert-butyl", "molecule": "CC(C)(C)CNC(=O)C(N)N", "product": "CC(C)(C)CN + NC(N)C(=O)O", "reaction_enthalpy_kcal_per_mol": 10.3}
{"substituent": "benzyl", "molecule": "NC(N)C(=O)NCCc1ccccc1", "product": "NC(N)C(=O)O + NCCc1ccccc1", "reaction_enthalpy_kcal_per_mol": 10.4}